Bond dissociation enthalpy by substituent, computed (isolated molecules, 298.15 K, ±0.6 kcal/mol):

substituent: molecule; product; bond dissociation enthalpy (kcal/mol)
- carbamoyl: NC(=O)c1cccc2ccc([N+](=O)[O-])cc12; NC(=O)c1cccc2ccc([N+](=O)[O-])[c]c12 + [H]; 113.2
- isopropyl: CC(C)c1cccc2ccc([N+](=O)[O-])cc12; CC(C)c1cccc2ccc([N+](=O)[O-])[c]c12 + [H]; 113.9
- amino: Nc1cccc2ccc([N+](=O)[O-])cc12; Nc1cccc2ccc([N+](=O)[O-])[c]c12 + [H]; 113.9
- dimethylamino: CN(C)c1cccc2ccc([N+](=O)[O-])cc12; CN(C)c1cccc2ccc([N+](=O)[O-])[c]c12 + [H]; 114.6
- hydroxymethyl: O=[N+]([O-])c1ccc2cccc(CO)c2c1; O=[N+]([O-])c1[c]c2c(CO)cccc2cc1 + [H]; 114.8
- methyl: Cc1cccc2ccc([N+](=O)[O-])cc12; Cc1cccc2ccc([N+](=O)[O-])[c]c12 + [H]; 115.0
- carboxy: O=C(O)c1cccc2ccc([N+](=O)[O-])cc12; O=C(O)c1cccc2ccc([N+](=O)[O-])[c]c12 + [H]; 115.1
- cyclopropyl: O=[N+]([O-])c1ccc2cccc(C3CC3)c2c1; O=[N+]([O-])c1[c]c2c(C3CC3)cccc2cc1 + [H]; 115.2
- methylsulfonyl: CS(=O)(=O)c1cccc2ccc([N+](=O)[O-])cc12; CS(=O)(=O)c1cccc2ccc([N+](=O)[O-])[c]c12 + [H]; 115.4
- methylthio: CSc1cccc2ccc([N+](=O)[O-])cc12; CSc1cccc2ccc([N+](=O)[O-])[c]c12 + [H]; 115.4
- bromo: O=[N+]([O-])c1ccc2cccc(Br)c2c1; O=[N+]([O-])c1[c]c2c(Br)cccc2cc1 + [H]; 116.2
- chloro: O=[N+]([O-])c1ccc2cccc(Cl)c2c1; O=[N+]([O-])c1[c]c2c(Cl)cccc2cc1 + [H]; 116.5

- dimethylamino: CN(C)CCc1cccc(C#N)c1; CN(C)CCc1[c]ccc(C#N)c1 + [H]; 112.8
- aminomethyl: N#Cc1cccc(CCCN)c1; N#Cc1cc[c]c(CCCN)c1 + [H]; 112.8
- hydroxymethyl: N#Cc1cccc(CCCO)c1; N#Cc1cc[c]c(CCCO)c1 + [H]; 112.8
- vinyl: C=CCCc1cccc(C#N)c1; C=CCCc1[c]ccc(C#N)c1 + [H]; 112.9
- bromo: N#Cc1cccc(CCBr)c1; N#Cc1cc[c]c(CCBr)c1 + [H]; 112.9
- methoxycarbonyl: COC(=O)CCc1cccc(C#N)c1; COC(=O)CCc1[c]ccc(C#N)c1 + [H]; 112.9
- carboxy: N#Cc1cccc(CCC(=O)O)c1; N#Cc1cc[c]c(CCC(=O)O)c1 + [H]; 112.9
- formyl: N#Cc1cccc(CCC=O)c1; N#Cc1cc[c]c(CCC=O)c1 + [H]; 113.0
- amino: N#Cc1cccc(CCN)c1; N#Cc1cc[c]c(CCN)c1 + [H]; 113.0
- hydroxy: N#Cc1cccc(CCO)c1; N#Cc1cc[c]c(CCO)c1 + [H]; 113.1
- methylsulfonyl: CS(=O)(=O)CCc1cccc(C#N)c1; CS(=O)(=O)CCc1[c]ccc(C#N)c1 + [H]; 113.3
- cyano: N#CCCc1cccc(C#N)c1; N#CCCc1[c]ccc(C#N)c1 + [H]; 113.4

- H: O=CCC(=O)c1ccccc1; [CH2]C=O + O=[C]c1ccccc1; 75.6
- ethyl: CCc1cccc(C(=O)CC=O)c1; CCc1cccc([C]=O)c1 + [CH2]C=O; 75.8
- dimethylamino: CN(C)c1cccc(C(=O)CC=O)c1; CN(C)c1cccc([C]=O)c1 + [CH2]C=O; 75.9
- trifluoromethyl: O=CCC(=O)c1cccc(C(F)(F)F)c1; [CH2]C=O + O=[C]c1cccc(C(F)(F)F)c1; 75.9
- hydroxy: O=CCC(=O)c1cccc(O)c1; [CH2]C=O + O=[C]c1cccc(O)c1; 75.9
- formyl: O=CCC(=O)c1cccc(C=O)c1; [CH2]C=O + O=[C]c1cccc(C=O)c1; 76.0
- isopropyl: CC(C)c1cccc(C(=O)CC=O)c1; CC(C)c1cccc([C]=O)c1 + [CH2]C=O; 76.0
- acetyl: CC(=O)c1cccc(C(=O)CC=O)c1; CC(=O)c1cccc([C]=O)c1 + [CH2]C=O; 76.2
- benzyl: O=CCC(=O)c1cccc(Cc2ccccc2)c1; [CH2]C=O + O=[C]c1cccc(Cc2ccccc2)c1; 76.2
- acetoxy: CC(=O)Oc1cccc(C(=O)CC=O)c1; CC(=O)Oc1cccc([C]=O)c1 + [CH2]C=O; 76.2
- methylsulfonyl: CS(=O)(=O)c1cccc(C(=O)CC=O)c1; CS(=O)(=O)c1cccc([C]=O)c1 + [CH2]C=O; 76.7
- carbamoyl: NC(=O)c1cccc(C(=O)CC=O)c1; NC(=O)c1cccc([C]=O)c1 + [CH2]C=O; 76.9